## Computed conformers (gas phase, atoms numbered as in the SMILES, hydrogens last, ±0.1 kcal/mol)

### CCO[C@H]1SC[C@H]2CCO[C@H]2[C@H]1O

conformer	shape	relative energy (kcal/mol)
1	C1-C2-O3-C4 -180°; C2-O3-C4-S5 75°; C11-C12-O13-H29 57°	0.00
2	C1-C2-O3-C4 -177°; C2-O3-C4-S5 68°; C11-C12-O13-H29 166°; hydrogen bond O13-H···O3 2.07 Å	2.06
3	C1-C2-O3-C4 -179°; C2-O3-C4-S5 72°; C11-C12-O13-H29 47°; hydrogen bond O13-H···O10 2.14 Å	2.13
4	C1-C2-O3-C4 -176°; C2-O3-C4-S5 156°; C11-C12-O13-H29 153°; hydrogen bond O13-H···O3 2.06 Å	4.71

### CCO[C@H]1SC[C@H]2CCO[C@H]2[C@@H]1O

conformer	shape	relative energy (kcal/mol)
1	C1-C2-O3-C4 178°; C2-O3-C4-S5 76°; C11-C12-O13-H29 -174°; O3 on C4 equatorial; C8 on C7 axial; O10 on C11 equatorial; O13 on C12 equatorial	0.00
2	C1-C2-O3-C4 -173°; C2-O3-C4-S5 172°; C11-C12-O13-H29 -79°	0.22
3	C1-C2-O3-C4 83°; C2-O3-C4-S5 81°; C11-C12-O13-H29 -175°; O3 on C4 equatorial; C8 on C7 axial; O10 on C11 equatorial; O13 on C12 equatorial	0.94
4	C1-C2-O3-C4 164°; C2-O3-C4-S5 -71°; C11-C12-O13-H29 45°; hydrogen bond O13-H···O10 2.17 Å	1.23
5	C1-C2-O3-C4 -179°; C2-O3-C4-S5 139°; C11-C12-O13-H29 48°; O3 on C4 equatorial; C8 on C7 axial; O10 on C11 equatorial; O13 on C12 equatorial	1.62

### CCO[C@H]1SC[C@H]2CCO[C@@H]2[C@H]1O

conformer	shape	relative energy (kcal/mol)
1	C1-C2-O3-C4 -178°; C2-O3-C4-S5 74°; C11-C12-O13-H29 70°; O3 on C4 axial; C8 on C7 equatorial; O10 on C11 equatorial; O13 on C12 equatorial	0.00
2	C1-C2-O3-C4 81°; C2-O3-C4-S5 76°; C11-C12-O13-H29 70°; O3 on C4 axial; C8 on C7 equatorial; O10 on C11 equatorial; O13 on C12 equatorial	1.01
3	C1-C2-O3-C4 178°; C2-O3-C4-S5 130°; C11-C12-O13-H29 -45°; O3 on C4 axial; C8 on C7 equatorial; O10 on C11 equatorial; O13 on C12 equatorial	1.77
4	C1-C2-O3-C4 -72°; C2-O3-C4-S5 106°; C11-C12-O13-H29 -44°; O3 on C4 axial; C8 on C7 equatorial; O10 on C11 equatorial; O13 on C12 equatorial	2.39

### CCO[C@H]1SC[C@H]2CCO[C@@H]2[C@@H]1O

conformer	shape	relative energy (kcal/mol)
1	C1-C2-O3-C4 -176°; C2-O3-C4-S5 72°; C11-C12-O13-H29 47°; O3 on C4 axial; C8 on C7 equatorial; O10 on C11 equatorial; O13 on C12 axial	0.00
2	C1-C2-O3-C4 79°; C2-O3-C4-S5 72°; C11-C12-O13-H29 47°; O3 on C4 axial; C8 on C7 equatorial; O10 on C11 equatorial; O13 on C12 axial	1.00
3	C1-C2-O3-C4 -73°; C2-O3-C4-S5 98°; C11-C12-O13-H29 47°; O3 on C4 axial; C8 on C7 equatorial; O10 on C11 equatorial; O13 on C12 axial	2.79
4	C1-C2-O3-C4 178°; C2-O3-C4-S5 137°; C11-C12-O13-H29 46°; O3 on C4 axial; C8 on C7 equatorial; O10 on C11 equatorial; O13 on C12 axial	2.92
5	C1-C2-O3-C4 -74°; C2-O3-C4-S5 96°; C11-C12-O13-H29 -77°; O3 on C4 axial; C8 on C7 equatorial; O10 on C11 equatorial; O13 on C12 axial	3.17